## Heats of reaction (calculated, isolated molecules, 298.15 K, from a machine-learned potential, ±0.6 kcal/mol)

reaction                                                type                                heat of reaction (kcal/mol)  ΔG (kcal/mol)
CCC(N)COC + ClCl -> CCC(N)C(Cl)OC + Cl                  chlorination of a saturated carbon  -34.9                        -34.2
CCC(N)COC + ClCl -> COCC(N)CCCl + Cl                    chlorination of a saturated carbon  -29.2                        -28.6
CCC(N)COC + C -> CCC(C)N + COC                          exchange of groups with methane     6.4                          4.8
CCC(N)COC + C -> CCCN + CCOC                            exchange of groups with methane     6.4                          4.0
CCC(N)CS(C)(=O)=O + ClCl -> CS(=O)(=O)CC(N)CCCl + Cl    chlorination of a saturated carbon  -28.0                        -26.8
CCC(N)CS(C)(=O)=O + C -> CCC(C)N + CS(C)(=O)=O          exchange of groups with methane     3.9                          1.9
CCC(N)CS(C)(=O)=O + C -> CCC + CS(=O)(=O)CCN            exchange of groups with methane     6.0                          4.1
CCC(N)CS(C)(=O)=O + ClCl -> CCC(N)CS(=O)(=O)CCl + Cl    chlorination of a saturated carbon  -22.8                        -22.3
CCC(N)O -> CCC(N)=O + [H][H]                            loss of hydrogen from the alcohol   0.9                          -8.6
CCC(N)O + C -> CCC + NCO                                exchange of groups with methane     7.1                          5.5
CCC(N)O + ClCl -> NC(O)CCCl + Cl                        chlorination of a saturated carbon  -29.3                        -28.8
CCC(N)O + ClCl -> CC(Cl)C(N)O + Cl                      chlorination of a saturated carbon  -32.9                        -31.8
CCC(N)[Si](C)(C)C + ClCl -> CCC(N)[Si](C)(C)CCl + Cl    chlorination of a saturated carbon  -26.3                        -25.8
CCC(N)[Si](C)(C)C + C -> CC + CC(N)[Si](C)(C)C          exchange of groups with methane     2.4                          1.5
CCC(N)[Si](C)(C)C + ClCl -> CCC(N)(Cl)[Si](C)(C)C + Cl  chlorination of a saturated carbon  -38.7                        -37.6